## Computed proton affinities (gas phase, 298.15 K, ±0.5 kcal/mol)

### NC(=O)c1cccc(CO)n1

ion formed: atom | proton affinity (kcal/mol)
NC(=O)c1cccc(CO)[nH+]1: N | 225.2
NC(=[OH+])c1cccc(CO)n1: O | 214.7

### CC1SNCC1C#N

CC1S[NH2+]CC1C#N: N | 207.5
CC1[SH+]NCC1C#N: S | 193.0
CC1SNCC1C#[NH+]: N | 189.4